Bond lengths and angles of O=C(NCC[C@H]1C[C@H]2[C@H]3CCCC[C@H]3C[C@@H]12)c1ncncc1F, calculated (gas phase, atoms numbered as in the SMILES, hydrogens last)

bond: length (Å)
- O1=C2: 1.219
- C2-N3: 1.346
- N3-C4: 1.449
- C4-C5: 1.524
- C5-C6: 1.517
- C6-C7: 1.546
- C7-C8: 1.555
- C8-C9: 1.547
- C9-C10: 1.529
- C10-C11: 1.524
- C11-C12: 1.524
- C12-C13: 1.525
- C13-C14: 1.526
- C14-C15: 1.533
- C15-C16: 1.530
- C2-C17: 1.510
- C17:N18: 1.340
- N18:C19: 1.327
- C19:N20: 1.334
- N20:C21: 1.329
- C21:C22: 1.388
- C22-F23: 1.324
- C16-C6: 1.552
- C22:C17: 1.389
- C16-C8: 1.557
- C14-C9: 1.545

angle: value (degrees)
- O1-C2-N3: 125.4
- O1-C2-C17: 121.7
- N3-C2-C17: 113.0
- C2-N3-C4: 122.1
- N3-C4-C5: 112.9
- C4-C5-C6: 113.8
- C5-C6-C7: 117.7
- C5-C6-C16: 121.2
- C7-C6-C16: 89.0
- C6-C7-C8: 89.6
- C7-C8-C9: 122.0
- C7-C8-C16: 88.5
- C9-C8-C16: 107.6
- C8-C9-C10: 115.2